## Calculated bond strengths (isolated molecules, 298.15 K, from a machine-learned potential, ±2 kJ/mol)

### Clc1ccc(C2C=C(c3cccs3)C2)cc1

bond: radicals formed | bond dissociation enthalpy (kJ/mol)
- C-C: Clc1ccc(C2C=[C]C2)cc1 + [c]1cccs1 | 529
- C-H: Clc1ccc(C2C=C(c3cc[c]s3)C2)cc1 + hydrogen atom, [H] | 492
- C-H: Clc1ccc(C2C=C(c3[c]ccs3)C2)cc1 + hydrogen atom, [H] | 485
- C-H: Clc1ccc(C2C=C(c3c[c]cs3)C2)cc1 + hydrogen atom, [H] | 484
- C-H: Clc1[c]cc(C2C=C(c3cccs3)C2)cc1 + hydrogen atom, [H] | 478
- C-H: Clc1c[c]c(C2C=C(c3cccs3)C2)cc1 + hydrogen atom, [H] | 472
- C-H: Clc1ccc(C2[C]=C(c3cccs3)C2)cc1 + hydrogen atom, [H] | 470
- C-Cl: chlorine atom, [Cl] + [c]1ccc(C2C=C(c3cccs3)C2)cc1 | 407
- C-H: Clc1ccc(C2[CH]C(c3cccs3)=C2)cc1 + hydrogen atom, [H] | 387
- C-C: Clc1cc[c]cc1 + [CH]1C=C(c2cccs2)C1 | 376
- C-H: Clc1ccc([C]2C=C(c3cccs3)C2)cc1 + hydrogen atom, [H] | 321

### Clc1ccc(C2C=CC2)cc1

- C-H: Clc1[c]cc(C2C=CC2)cc1 + hydrogen atom, [H] | 478
- C-H: Clc1c[c]c(C2C=CC2)cc1 + hydrogen atom, [H] | 472
- C-H: Clc1ccc(C2C=[C]C2)cc1 + hydrogen atom, [H] | 468
- C-H: Clc1ccc(C2[C]=CC2)cc1 + hydrogen atom, [H] | 467
- C-Cl: chlorine atom, [Cl] + [c]1ccc(C2C=CC2)cc1 | 407
- C-C: Clc1cc[c]cc1 + [CH]1C=CC1 | 398
- C-H: Clc1ccc(C2[CH]C=C2)cc1 + hydrogen atom, [H] | 380
- C-H: Clc1ccc([C]2C=CC2)cc1 + hydrogen atom, [H] | 338

### FC(F)(F)C1=CC(Cl)C1

- C-H: FC(F)(F)C1=[C]C(Cl)C1 + hydrogen atom, [H] | 483
- C-F: fluorine atom, [F] + F[C](F)C1=CC(Cl)C1 | 480
- C-C: F[C](F)F + ClC1C=[C]C1 | 460
- C-H: FC(F)(F)C1=CC(Cl)[CH]1 + hydrogen atom, [H] | 392
- C-H: FC(F)(F)C1=C[C](Cl)C1 + hydrogen atom, [H] | 376
- C-Cl: FC(F)(F)C1=C[CH]C1 + chlorine atom, [Cl] | 315

### FC(F)(F)C1=CCC1

- C-F: fluorine atom, [F] + F[C](F)C1=CCC1 | 530
- C-H: FC(F)(F)C1=[C]CC1 + hydrogen atom, [H] | 474
- C-C: F[C](F)F + [C]1=CCC1 | 465
- C-H: FC(F)(F)C1=CC[CH]1 + hydrogen atom, [H] | 389
- C-H: FC(F)(F)C1=C[CH]C1 + hydrogen atom, [H] | 383

### FC(F)(F)OC1=CC(S)C1

- C-F: fluorine atom, [F] + F[C](F)OC1=CC(S)C1 | 534
- C-H: FC(F)(F)OC1=[C]C(S)C1 + hydrogen atom, [H] | 487
- C-O: [O]C(F)(F)F + SC1C=[C]C1 | 474
- C-H: FC(F)(F)OC1=CC(S)[CH]1 + hydrogen atom, [H] | 384
- C-H: FC(F)(F)OC1=C[C](S)C1 + hydrogen atom, [H] | 378
- S-H: FC(F)(F)OC1=CC([S])C1 + hydrogen atom, [H] | 366
- C-O: F[C](F)F + [O]C1=CC(S)C1 | 311
- C-S: FC(F)(F)OC1=C[CH]C1 + sulfanyl radical, [SH] | 288

### FC(F)(F)OC1=CCC1

- C-F: fluorine atom, [F] + F[C](F)OC1=CCC1 | 534
- C-H: FC(F)(F)OC1=[C]CC1 + hydrogen atom, [H] | 483
- C-O: [O]C(F)(F)F + [C]1=CCC1 | 475
- C-H: FC(F)(F)OC1=C[CH]C1 + hydrogen atom, [H] | 392
- C-H: FC(F)(F)OC1=CC[CH]1 + hydrogen atom, [H] | 386
- C-O: F[C](F)F + [O]C1=CCC1 | 308

### FC(F)(F)OC1C=CC1

- C-F: fluorine atom, [F] + F[C](F)OC1C=CC1 | 536
- C-H: FC(F)(F)OC1[C]=CC1 + hydrogen atom, [H] | 476
- C-H: FC(F)(F)OC1C=[C]C1 + hydrogen atom, [H] | 472
- C-O: F[C](F)F + [O]C1C=CC1 | 435
- C-H: FC(F)(F)O[C]1C=CC1 + hydrogen atom, [H] | 386
- C-H: FC(F)(F)OC1[CH]C=C1 + hydrogen atom, [H] | 385
- C-O: [O]C(F)(F)F + [CH]1C=CC1 | 382

### FC(F)C1=CC(OC(F)(F)F)C1

- C-F: F[C](F)OC1C=C(C(F)F)C1 + fluorine atom, [F] | 535
- C-H: FC(F)C1=[C]C(OC(F)(F)F)C1 + hydrogen atom, [H] | 478
- C-C: F[CH]F + FC(F)(F)OC1C=[C]C1 | 445
- C-F: fluorine atom, [F] + F[CH]C1=CC(OC(F)(F)F)C1 | 436
- C-O: [O]C1C=C(C(F)F)C1 + F[C](F)F | 435
- C-H: FC(F)C1=CC(OC(F)(F)F)[CH]1 + hydrogen atom, [H] | 392
- C-H: FC(F)C1=C[C](OC(F)(F)F)C1 + hydrogen atom, [H] | 384
- C-O: FC(F)C1=C[CH]C1 + [O]C(F)(F)F | 377
- C-H: F[C](F)C1=CC(OC(F)(F)F)C1 + hydrogen atom, [H] | 376